**Computed enthalpies of homolysis of CC(=O)N1CCOC1 (gas phase, 298.15 K, from a machine-learned potential, ±0.02 eV)**

{"bond": "C-N", "radicals_formed": "acetyl radical (C[C]=O) + C1COC[N]1", "enthalpy_of_homolysis_ev": 3.761}
{"bond": "C-C", "radicals_formed": "methyl radical ([CH3]) + O=[C]N1CCOC1", "enthalpy_of_homolysis_ev": 3.816}
{"bond": "C-H", "radicals_formed": "CC(=O)N1[CH]OCC1 + hydrogen atom ([H])", "enthalpy_of_homolysis_ev": 3.929}
{"bond": "C-H", "radicals_formed": "CC(=O)N1[CH]COC1 + hydrogen atom ([H])", "enthalpy_of_homolysis_ev": 4.013}
{"bond": "C-H", "radicals_formed": "CC(=O)N1C[CH]OC1 + hydrogen atom ([H])", "enthalpy_of_homolysis_ev": 4.145}
{"bond": "C-H", "radicals_formed": "[CH2]C(=O)N1CCOC1 + hydrogen atom ([H])", "enthalpy_of_homolysis_ev": 4.276}